Conformers of CS(=O)(=O)[C@H](O)S, calculated (isolated molecules, atoms numbered as in the SMILES, hydrogens last, from a machine-learned potential, ±0.4 kJ/mol)

conformer: shape, energy above the lowest (kJ/mol)
- 1: C1-S2-C5-O6 -52°; S2-C5-O6-H12 -72°; S2-C5-S7-H13 44°, 0.0
- 2: C1-S2-C5-O6 -69°; S2-C5-O6-H12 -57°; S2-C5-S7-H13 -39°, 2.9
- 3: C1-S2-C5-O6 65°; S2-C5-O6-H12 52°; S2-C5-S7-H13 -60°, 5.0
- 4: C1-S2-C5-O6 -164°; S2-C5-O6-H12 45°; S2-C5-S7-H13 51°; hydrogen bond O6-H···O3 2.27 Å, 5.9
- 5: C1-S2-C5-O6 -61°; S2-C5-O6-H12 -64°; S2-C5-S7-H13 -173°, 8.6